## Conformers, calculated (isolated molecules, atoms numbered as in the SMILES, hydrogens last, ±0.1 kcal/mol)

### C[C@H](F)CCc1ccccc1

conformer: shape | energy above the lowest (kcal/mol)
1: C1-C2-C4-C5 179°; C2-C4-C5-C6 62°; C4-C5-C6-C7 -101° | 0.00
2: C1-C2-C4-C5 180°; C2-C4-C5-C6 179°; C4-C5-C6-C7 -90° | 0.57
3: C1-C2-C4-C5 -65°; C2-C4-C5-C6 -59°; C4-C5-C6-C7 113° | 1.09
4: C1-C2-C4-C5 58°; C2-C4-C5-C6 176°; C4-C5-C6-C7 -88° | 1.30
5: C1-C2-C4-C5 -75°; C2-C4-C5-C6 72°; C4-C5-C6-C7 -122° | 2.00

### C[C@H](F)Cc1ccc(C(F)(F)F)cc1

1: C1-C2-C4-C5 -67°; C2-C4-C5-C6 -77°; C7-C8-C9-F10 -31° | 0.00
2: C1-C2-C4-C5 54°; C2-C4-C5-C6 -104°; C7-C8-C9-F10 -35° | 0.13
3: C1-C2-C4-C5 -178°; C2-C4-C5-C6 99°; C7-C8-C9-F10 36° | 0.14

### C[C@H](F)Oc1ccccc1

1: C1-C2-O4-C5 -165°; C2-O4-C5-C6 -17° | 0.00
2: C1-C2-O4-C5 45°; C2-O4-C5-C6 57° | 2.41

### C[C@H](F)S(C)(=O)=O

conformer: shape; energy above the lowest (kcal/mol)
1: C1-C2-S4-C5 173°; 0.00
2: C1-C2-S4-C5 68°; 1.01
3: C1-C2-S4-C5 -69°; 4.09

### C[C@H](F)[S@](C)=O

1: C1-C2-S4-C5 166°; 0.00
2: C1-C2-S4-C5 60°; 0.20
3: C1-C2-S4-C5 -62°; 1.88

### C[C@H](F)[S@@](C)=O

1: C1-C2-S4-C5 -177°; 0.00
2: C1-C2-S4-C5 -81°; 1.61